# Geometry (computed, gas phase, Å, at the energy minimum)

25
C7H11ClN2O4
C 1.908 -1.061 1.613
C -1.286 1.403 -0.307
H 0.490 -2.337 -0.088
O -3.247 1.296 -2.326
H 0.129 -0.591 -1.877
C -0.051 -1.410 0.108
C -1.704 0.129 -1.046
H -2.565 -0.244 -0.491
O 3.384 0.541 1.233
N -2.280 0.550 -2.377
H 1.625 -1.976 2.121
H 0.081 0.433 2.495
H 1.506 0.041 -0.132
H 4.290 0.703 1.505
Cl 0.067 2.226 -1.151
O -1.761 0.138 -3.397
H -2.111 2.107 -0.343
N 3.083 -0.656 1.902
C 0.933 -0.394 0.687
C -0.659 -0.950 -1.216
H -1.133 -1.792 -1.719
O -1.042 1.134 1.026
H 0.917 1.612 1.476
H -0.831 -1.646 0.836
C 0.259 0.744 1.467
SMILES: O=[N+]([O-])[C@H]1CC[C@H](/C=N\O)CO[C@H]1Cl

25
C7H11ClN2O4
N 1.873 1.026 2.598
N -2.543 -1.048 -2.335
O 1.682 0.216 -1.003
C 0.331 0.313 -1.457
H 1.956 -0.728 1.522
C 2.016 0.881 0.159
H 3.098 0.878 0.225
C 1.425 0.218 1.407
C -0.070 -0.026 1.403
O -3.846 -0.560 -2.491
C -1.965 -0.482 -1.353
H 0.334 -1.972 0.595
C -0.423 -1.195 0.479
C -0.554 -0.851 -1.015
O 3.083 1.098 2.762
H -2.486 0.275 -0.767
H -0.299 -1.731 -1.604
H -0.606 0.887 1.142
H 0.386 0.328 -2.543
Cl 1.562 2.628 0.120
H -1.362 -1.638 0.811
H -4.167 -1.057 -3.247
H -0.362 -0.271 2.422
H -0.092 1.264 -1.133
O 1.030 1.549 3.303
SMILES: O=[N+]([O-])[C@H]1CC[C@@H](/C=N/O)CO[C@H]1Cl

26
C9H14N2O
C -2.664 -1.350 1.623
C 0.619 1.285 -1.106
H -2.355 0.623 2.407
H 1.663 -0.544 -2.461
C -1.251 -1.853 -0.252
H 2.858 1.726 1.506
C 1.938 1.647 -0.434
H -3.428 -1.616 2.336
H 2.140 2.703 -0.627
H 0.065 1.696 1.494
N -1.111 0.296 0.813
C 1.911 1.413 1.069
H -2.664 -3.225 0.560
H 1.137 -1.957 -1.555
H -0.925 -2.528 -1.026
H -0.187 1.868 -0.669
C -2.067 -0.104 1.658
O 0.893 2.158 1.704
H 0.070 -1.244 -2.779
N 0.278 -0.126 -0.990
C -0.700 -0.556 -0.140
H 2.754 1.068 -0.876
H 1.790 0.344 1.273
C -2.231 -2.237 0.638
H 0.664 1.530 -2.169
C 0.803 -1.019 -1.997
SMILES: CN(CCCO)c1ccccn1

23
C11H10FN
C -0.296 -2.908 -0.080
C 0.210 -0.753 -0.131
C 0.181 0.633 -0.287
N -0.770 -1.677 -0.433
C -1.555 2.553 -0.245
C 0.962 -2.853 0.424
C 2.447 -0.735 0.782
H 3.308 1.215 0.925
H -2.321 0.783 0.846
H -1.699 -1.479 -0.753
H -1.091 1.244 -1.948
C 2.439 0.642 0.633
H 3.312 -1.241 1.187
H -1.949 3.316 -0.897
C -1.011 1.303 -0.870
H 1.550 -3.685 0.762
H 1.348 2.392 0.010
H -3.236 1.163 -0.688
C 1.311 -1.456 0.400
C 1.324 1.315 0.110
F -1.087 -3.953 -0.269
C -2.323 1.266 -0.120
H -1.057 2.917 0.641
SMILES: Fc1cc2cccc(C3CC3)c2[nH]1

18
C5H6BrN5O
H -1.314 1.313 -1.140
N -0.905 2.606 0.381
C -0.738 1.460 -0.239
H 1.283 -1.887 1.097
C 0.623 1.912 1.915
H -3.157 -1.139 -0.561
C 1.477 -1.567 0.077
C 0.163 0.484 0.249
O -2.231 -0.994 -0.352
H 1.531 -2.431 -0.577
C -0.350 -1.084 -1.498
H 1.176 2.134 2.816
H 2.420 -1.025 0.052
Br 0.601 -1.436 -3.093
N 0.386 -0.713 -0.387
N -1.617 -1.210 -1.588
N 0.866 0.725 1.340
N -0.213 2.850 1.509
SMILES: CN(/C(Br)=N\O)c1cnncn1

20
C5H9FN2O2S
H 0.216 0.753 3.644
H -2.192 0.405 0.442
C -1.109 0.449 0.584
C 0.010 1.636 -1.065
H 1.452 -1.397 -2.179
C -0.450 -0.506 -0.428
O -1.412 -0.847 2.547
C -0.855 0.109 2.043
C 1.637 -1.995 -1.290
H -1.195 0.369 -2.094
H -0.361 2.432 -1.706
S 1.179 -1.069 0.161
H 1.086 1.729 -0.924
F 0.913 -3.169 -1.408
H 2.690 -2.246 -1.191
N -0.307 0.337 -1.608
N 0.021 0.916 2.673
H 0.358 1.737 2.206
H -1.063 -1.376 -0.638
O -0.616 1.733 0.230
SMILES: NC(=O)[C@H]1OCN[C@H]1SCF